Reaction thermochemistry, calculated (gas phase, 298.15 K, machine-learned potential, ±3 kJ/mol)

reaction: type; reaction enthalpy (kJ/mol); Gibbs energy of reaction (kJ/mol)
- CSCC(=O)N(C)COC(C)=O + ClCl = CSCC(=O)N(C)COC(=O)CCl + Cl: chlorination of a saturated carbon; -93.9; -85.3
- CSCC(=O)N(C)COC(C)=O + OO = CC(=O)OCN(C)C(=O)CS(C)=O + O: oxidation of the sulfur atom with hydrogen peroxide; -222.7; -206.6